## Calculated bonds broken and formed (gas phase, 298.15 K, bond dissociation enthalpies in kJ/mol, ±2 kJ/mol)

CC(=O)c1ccsn1 + CCl -> CC(C)=O + Clc1ccsn1
Broken: C-C in CC(=O)c1ccsn1 407, C-Cl in CCl 350
Formed: C-C in CC(C)=O 352, C-Cl in Clc1ccsn1 395
ΔH = 757 - 747 = 10 kJ/mol